**Computed conformers (gas phase, atoms numbered as in the SMILES, hydrogens last, machine-learned potential, ±0.004 eV)**

COc1ccc(C(C)C)cn1:

conformer,shape,ΔE (eV)
1,C1-O2-C3-C4 -180°; C5-C6-C7-C8 62°,0.000
2,C1-O2-C3-C4 -180°; C5-C6-C7-C8 117°,0.029
3,C1-O2-C3-C4 -180°; C5-C6-C7-C8 -70°,0.029
4,C1-O2-C3-C4 -179°; C5-C6-C7-C8 -145°,0.033

COc1ccc(C(C)C)nc1:

conformer,shape,ΔE (eV)
1,C1-O2-C3-C4 0°; C5-C6-C7-C8 118°,0.000
2,C1-O2-C3-C4 180°; C5-C6-C7-C8 -118°,0.000
3,C1-O2-C3-C4 -179°; C5-C6-C7-C8 -54°,0.031

COc1ccc(C(N)=O)nc1:

conformer,shape,ΔE (eV)
1,C1-O2-C3-C4 0°; C5-C6-C7-N8 179°; C6-C7-N8-H17 178°,0.000
2,C1-O2-C3-C4 180°; C5-C6-C7-N8 180°; C6-C7-N8-H17 1°,0.010

COc1ccc(C)cn1:

conformer,shape,ΔE (eV)
1,C1-O2-C3-C4 -180°,0.000
2,C1-O2-C3-C4 -1°,0.185

COc1ccc(C2CC2)cn1:

conformer,shape,ΔE (eV)
1,C1-O2-C3-C4 180°; C5-C6-C7-C8 -35°,0.000
2,C1-O2-C3-C4 179°; C5-C6-C7-C8 -145°,0.026
3,C1-O2-C3-C4 180°; C5-C6-C7-C8 -149°,0.028
4,C1-O2-C3-C4 1°; C5-C6-C7-C8 -55°,0.206

COc1ccc(CN)cn1:

conformer,shape,ΔE (eV)
1,C1-O2-C3-C4 -180°; C5-C6-C7-N8 -49°; C6-C7-N8-H18 177°,0.000
2,C1-O2-C3-C4 180°; C5-C6-C7-N8 -79°; C6-C7-N8-H18 -57°,0.022
3,C1-O2-C3-C4 180°; C5-C6-C7-N8 145°; C6-C7-N8-H18 176°,0.039
4,C1-O2-C3-C4 180°; C5-C6-C7-N8 111°; C6-C7-N8-H18 -178°,0.047